Reaction enthalpies from bond strengths (calculated, isolated molecules, 298.15 K, bond dissociation enthalpies in kJ/mol, ±2 kJ/mol)

CC(C)(C)c1ccc(CO)s1 + C → CC(C)(C)C + OCc1cccs1
Broken: C-C in CC(C)(C)c1ccc(CO)s1 438.7, C-H in C 438.0
Formed: C-C in CC(C)(C)C 366.4, C-H in OCc1cccs1 491.4
ΔH = 876.7 - 857.8 = 18.9 kJ/mol

O=C(O)COc1cccc(CO)c1 + CCl → C + O=C(O)COc1cc(CO)ccc1Cl
Broken: H-C in O=C(O)COc1cccc(CO)c1 473.0, C-Cl in CCl 349.7
Formed: H-C in C 438.0, C-Cl in O=C(O)COc1cc(CO)ccc1Cl 398.6
ΔH = 822.7 - 836.6 = -13.9 kJ/mol